Electron affinities of radicals, calculated (gas phase, 298.15 K, ±0.5 kcal/mol)

radical: anion; electron affinity (kcal/mol)
[CH2]S(=O)(=O)c1ccnc(SC)n1: [CH2-]S(=O)(=O)c1ccnc(SC)n1; 64.2